## Geometry and vibrations, calculated (isolated molecules, Å, at the energy minimum)

### c1nc2c(s1)NCC2, C5H6N2S

Vibrational wavenumbers, cm⁻¹: 156, 205, 265, 385, 520, 532, 569, 634, 654, 715, 759, 805, 854, 884, 949, 1006, 1052, 1081, 1190, 1235, 1255, 1273, 1308, 1338, 1410, 1439, 1456, 1498, 1521, 1572, 3027, 3044, 3112, 3124, 3235, 3560
Zero-point energy: 2.952 eV
Entropy at 298.15 K (vibrations below 60 cm^-1 counted as 60): 334.9 J/(mol K)
Rotational constants (GHz): 3.741, 1.693, 1.191

14
c1nc2c(s1)NCC2 C5H6N2S
H -0.5194 1.6188 -1.4737
H -1.0562 -3.4353 -1.0100
H 1.8226 0.2897 1.5677
C 0.6190 1.5542 0.4021
N 0.8569 0.3780 1.2880
H 1.4919 1.7230 -0.2333
C -0.7327 -2.4753 -0.6412
C -0.5871 1.1698 -0.4855
C -0.4649 -0.3242 -0.4742
S 0.3936 -2.3955 0.6933
N -1.1025 -1.3323 -1.1405
H 0.4405 2.4411 1.0035
C 0.3675 -0.6942 0.5344
H -1.5293 1.4824 -0.0305

### Cc1c(N(C)C)[nH]c2c1OCC2, C9H14N2O

Vibrational wavenumbers, cm⁻¹: 40, 88, 102, 141, 175, 186, 218, 223, 233, 239, 313, 325, 373, 390, 494, 524, 548, 645, 660, 686, 718, 797, 812, 866, 946, 972, 995, 1061, 1068, 1072, 1079, 1122, 1123, 1183, 1192, 1196, 1223, 1243, 1246, 1290, 1318, 1364, 1401, 1421, 1443, 1462, 1486, 1491, 1494, 1497, 1501, 1507, 1509, 1519, 1520, 1539, 1565, 1655, 2978, 2985, 3019, 3035, 3046, 3074, 3075, 3089, 3097, 3127, 3129, 3132, 3138, 3678
Zero-point energy: 6.081 eV
Entropy at 298.15 K (vibrations below 60 cm^-1 counted as 60): 452.2 J/(mol K)
Rotational constants (GHz): 2.023, 0.621, 0.529

26
Cc1c(N(C)C)[nH]c2c1OCC2 C9H14N2O
C 1.6154 -0.6989 -1.4022
H -3.6636 -0.0036 -0.6356
H 1.3116 -1.2765 -2.2742
H -1.3122 0.7893 1.8400
H 1.8031 -1.6755 3.0964
C -2.6138 0.9364 -2.3363
H -3.5602 1.7624 -0.5509
O -1.3512 0.2450 -2.4967
C 1.3058 -1.6183 2.1281
H 2.1155 1.5685 1.4846
H 2.8344 0.4764 2.6759
N 1.0830 -0.2187 1.7897
H 1.9285 -2.1417 1.3915
H -2.4561 1.9800 -2.6135
H 2.2601 0.1081 -1.7537
H 0.3490 -2.1298 2.1971
C -0.7985 0.2897 -1.2439
H 3.0161 0.1390 0.9467
C 0.4153 -0.1750 -0.6815
C 2.3309 0.5268 1.7104
C -1.6561 0.6964 -0.2712
H -3.3274 0.4780 -3.0140
N -1.0428 0.4567 0.9332
H 2.2122 -1.3473 -0.7640
C -3.0252 0.8599 -0.8427
C 0.2265 -0.0272 0.6866

### O=C(O)CC(=S)OCC(F)(F)F, C5H5F3O3S

Vibrational wavenumbers, cm⁻¹: 28, 39, 44, 64, 110, 128, 210, 225, 301, 340, 366, 432, 515, 527, 542, 557, 580, 651, 656, 711, 830, 876, 890, 948, 981, 1097, 1160, 1186, 1201, 1210, 1249, 1292, 1317, 1327, 1370, 1408, 1450, 1459, 1490, 1826, 3078, 3082, 3144, 3147, 3769
Zero-point energy: 2.964 eV
Entropy at 298.15 K (vibrations below 60 cm^-1 counted as 60): 464.5 J/(mol K)
Rotational constants (GHz): 1.198, 0.444, 0.368

17
O=C(O)CC(=S)OCC(F)(F)F C5H5F3O3S
O 1.6592 2.2001 2.3458
O -0.4448 1.7245 1.7254
F -2.1369 -3.1287 -1.1858
C -1.0099 -1.1050 -1.1272
H 1.1864 2.4690 3.1439
F -0.0646 -3.1945 -0.5867
H -0.7313 -1.2077 -2.1744
C -1.1839 -2.4737 -0.5166
H 1.8883 2.1658 -0.2498
H -1.9432 -0.5499 -1.0525
F -1.5477 -2.4102 0.7614
C 1.3771 1.3137 0.1894
H 2.1165 0.5473 0.4237
C 0.7291 1.7530 1.4824
S -0.2614 1.5852 -2.0261
O 0.0150 -0.4633 -0.3902
C 0.3521 0.7745 -0.7626

### C=C[C@@H](O/C=C/F)SC, C6H9FOS

Vibrational wavenumbers, cm⁻¹: 45, 72, 85, 100, 128, 139, 215, 241, 289, 346, 389, 486, 502, 578, 678, 728, 787, 816, 924, 950, 966, 983, 996, 1004, 1019, 1142, 1162, 1198, 1268, 1296, 1311, 1320, 1354, 1362, 1448, 1471, 1492, 1690, 1738, 3027, 3055, 3150, 3156, 3162, 3183, 3187, 3238, 3259
Zero-point energy: 3.790 eV
Entropy at 298.15 K (vibrations below 60 cm^-1 counted as 60): 435.6 J/(mol K)
Rotational constants (GHz): 2.021, 0.758, 0.619

18
C=C[C@@H](O/C=C/F)SC C6H9FOS
O 0.4666 -0.6820 -0.1577
C 0.9701 -1.0617 -1.3715
H 0.4276 1.9588 1.8827
H -2.7510 1.6237 -1.1868
C -2.0478 1.1519 -0.5055
H -2.2877 1.4269 0.5176
H -0.3638 -1.0004 2.0665
H -0.4298 0.2711 3.4136
C 0.2723 0.9390 1.5551
S -0.4121 1.7450 -0.9718
C 0.6040 0.6975 0.1202
H 0.7833 -0.4127 -2.2172
H 1.6272 1.0236 -0.0902
C 1.6061 -2.2203 -1.4769
F 2.0274 -2.6496 -2.6778
C -0.2025 0.0169 2.3889
H -2.1019 0.0727 -0.6232
H 1.8121 -2.9004 -0.6661

### C=C(/C=C\c1ccc(C)cc1)OC, C12H14O

Vibrational wavenumbers, cm⁻¹: 11, 22, 39, 68, 114, 152, 208, 224, 263, 315, 343, 362, 401, 416, 477, 486, 534, 630, 651, 704, 718, 724, 772, 782, 813, 825, 837, 852, 881, 963, 969, 986, 987, 1008, 1041, 1064, 1117, 1131, 1182, 1193, 1204, 1228, 1244, 1253, 1322, 1343, 1354, 1407, 1417, 1436, 1464, 1488, 1495, 1501, 1502, 1517, 1553, 1612, 1641, 1664, 1698, 3019, 3038, 3086, 3102, 3127, 3143, 3156, 3166, 3167, 3179, 3184, 3186, 3196, 3278
Zero-point energy: 6.177 eV
Entropy at 298.15 K (vibrations below 60 cm^-1 counted as 60): 475.0 J/(mol K)
Rotational constants (GHz): 1.629, 0.459, 0.389

27
C=C(/C=C\c1ccc(C)cc1)OC C12H14O
C -2.8315 -2.1298 -1.7192
O -1.2244 -0.3583 -1.6176
C 2.2928 1.1158 1.2032
H 0.0231 -0.0214 -3.1503
H 4.0786 1.7600 0.1966
H -2.5967 -2.4310 -2.7263
H 3.8813 2.4277 1.8152
H -0.3927 -1.7380 -2.9178
C -2.5609 -0.7502 0.2879
C 1.9099 -0.1016 0.6339
H -2.3387 0.1548 2.1277
H 2.6668 -0.7497 0.2102
C -0.0300 1.5143 1.7560
H 0.3127 -1.4514 0.1791
H -1.5774 -0.6251 -3.6427
C -1.8282 -0.0929 1.2031
H -0.7826 2.1466 2.2095
C 3.7348 1.5373 1.2073
C -2.2011 -1.1286 -1.0822
C -0.4157 0.3142 1.1591
H 4.3720 0.7467 1.6025
C 1.3021 1.9149 1.7657
C 0.5823 -0.4978 0.6107
H -3.6078 -2.6652 -1.1970
C -0.7749 -0.7153 -2.9083
H 1.5733 2.8566 2.2252
H -3.5672 -1.0325 0.5684